**Reaction thermochemistry (computed, isolated molecules, 298.15 K, ±1.7 to 4 kJ/mol)**

reaction: reaction enthalpy (kJ/mol)
- O=C(O)CC=C[N+](=O)[O-] + bromine (BrBr) = O=C(O)CC(Br)C(Br)[N+](=O)[O-]: -97.5
- O=C(O)CC=C[N+](=O)[O-] + hydrogen bromide (Br) = O=C(O)CC(Br)C[N+](=O)[O-]: -71.3
- O=C(O)CC=C[N+](=O)[O-] + methanol (CO) = COC(=O)CC=C[N+](=O)[O-] + water (O): -22.0
- O=C(O)CC=C[N+](=O)[O-] + hydrogen chloride (Cl) = O=C(O)CCC(Cl)[N+](=O)[O-]: -57.3
- O=C(O)CC=C[N+](=O)[O-] + hydrogen ([H][H]) = O=C(O)CCC[N+](=O)[O-]: -136.7
- O=C(O)CC=C[N+](=O)[O-] + 3 hydrogen ([H][H]) = NC=CCC(=O)O + 2 water (O): -469.3
- O=C(O)CC=C[N+](=O)[O-] + 1,3-butadiene (C=CC=C) = O=C(O)CC1CC=CCC1[N+](=O)[O-]: -185.4
- O=C(O)CC=C[N+](=O)[O-] = CC=C[N+](=O)[O-] + carbon dioxide (O=C=O): -40.6
- O=C(O)CC=Cc1ccncc1 + chlorine (ClCl) = O=C(O)CC=Cc1ccncc1Cl + hydrogen chloride (Cl): -119.3
- O=C(O)CC=Cc1ccncc1 + methylamine (CN) = CNC(=O)CC=Cc1ccncc1 + water (O): -27.8
- O=C(O)CC=Cc1ccncc1 + water (O) = O=C(O)CC(O)Cc1ccncc1: -48.8
- O=C(O)CC=Cc1ccncc1 = CC=Cc1ccncc1 + carbon dioxide (O=C=O): -33.8
- O=C(O)CC=Cc1ccncc1 + bromine (BrBr) = O=C(O)CC(Br)C(Br)c1ccncc1: -104.8
- O=C(O)CC=Cc1ccncc1 + methanol (CO) = COC(=O)CC=Cc1ccncc1 + water (O): -21.0
- O=C(O)CC=Cc1ccncc1 + hydrogen bromide (Br) = O=C(O)CCC(Br)c1ccncc1: -65.7
- O=C(O)CC=Cc1ccncc1 + 1,3-butadiene (C=CC=C) = O=C(O)CC1CC=CCC1c1ccncc1: -161.6
- O=CC=CB(O)O + bromine (BrBr) = O=CC(Br)C(Br)B(O)O: -89.9
- O=CC=CB(O)O + hydrogen ([H][H]) = OCC=CB(O)O: -61.4
- O=CC=CB(O)O + hydrogen chloride (Cl) = O=CC(Cl)CB(O)O: -46.7
- O=CC=CB(O)O + hydrogen ([H][H]) = O=CCCB(O)O: -115.2
- O=CC=CB(O)O + methane (C) = formaldehyde (C=O) + CC=CB(O)O: 51.5
- O=CC=CB(O)O + hydrogen chloride (Cl) = O=CCC(Cl)B(O)O: -43.8
- O=CC=CB(O)O + methylamine (CN) = CN=CC=CB(O)O + water (O): -22.1
- O=CC=CB(O)O + hydrogen peroxide (OO) = O=C(O)C=CB(O)O + water (O): -371.4
- O=CC=CBr + hydrogen ([H][H]) = OCC=CBr: -63.0
- O=CC=CBr + methylamine (CN) = CN=CC=CBr + water (O): -26.6
- O=CC=CBr + hydroxylamine (NO) = ON=CC=CBr + water (O): -60.8
- O=CC=CBr + 1,3-butadiene (C=CC=C) = O=CC1CC=CCC1Br: -170.8
- O=CC=CBr + bromine (BrBr) = O=CC(Br)C(Br)Br: -81.8
- O=CC=CBr + methanol (CO) = COC(O)C=CBr: -38.2
- O=CC=CBr + water (O) = OC(O)C=CBr: -18.2
- O=CC=CBr + hydrogen bromide (Br) = O=CCC(Br)Br: -49.5
- O=CC=CC(F)(F)F + methane (C) = acrolein (C=CC=O) + CC(F)(F)F: -10.1
- O=CC=CC(F)(F)F + hydrogen chloride (Cl) = O=CC(Cl)CC(F)(F)F: -56.4
- O=CC=CC(F)(F)F + hydroxylamine (NO) = ON=CC=CC(F)(F)F + water (O): -66.2
- O=CC=CC(F)(F)F + hydrogen chloride (Cl) = O=CCC(Cl)C(F)(F)F: -52.2
- O=CC=CC(F)(F)F + methylamine (CN) = CN=CC=CC(F)(F)F + water (O): -32.3
- O=CC=CC(F)(F)F + hydrogen bromide (Br) = O=CC(Br)CC(F)(F)F: -66.1
- O=CC=CC(F)(F)F + hydrogen bromide (Br) = O=CCC(Br)C(F)(F)F: -60.1
- O=CC=CC(F)(F)F + methanol (CO) = COC(O)C=CC(F)(F)F: -45.7
- O=CC=CC(F)F + methane (C) = acrolein (C=CC=O) + CC(F)F: -1.1
- O=CC=CC(F)F + hydrogen chloride (Cl) = O=CC(Cl)CC(F)F: -57.6
- O=CC=CC(F)F + bromine (BrBr) = O=CC(Br)C(Br)C(F)F: -90.6
- O=CC=CC(F)F + methylamine (CN) = CN=CC=CC(F)F + water (O): -30.9
- O=CC=CC(F)F + methane (C) = C=CC(F)F + acetaldehyde (CC=O): 18.5
- O=CC=CC(F)F + hydrogen cyanide (C#N) = N#CC(O)C=CC(F)F: -41.8
- O=CC=CC(F)F + chlorine (ClCl) = O=CC=CC(F)(F)Cl + hydrogen chloride (Cl): -121.0
- O=CC=CC(F)F + hydrogen ([H][H]) = OCC=CC(F)F: -68.4
- O=CC=CC1CCC1 + methanol (CO) = COC(O)C=CC1CCC1: -30.4
- O=CC=CC1CCC1 + hydrogen bromide (Br) = O=CCC(Br)C1CCC1: -58.8
- O=CC=CC1CCC1 + hydrogen peroxide (OO) = O=C(O)C=CC1CCC1 + water (O): -363.2
- O=CC=CC1CCC1 + methylamine (CN) = CN=CC=CC1CCC1 + water (O): -22.2
- O=CC=CC1CCC1 + hydrogen ([H][H]) = CCC(C)C=CC=O: -147.5
- O=CC=CC1CCC1 + water (O) = O=CCC(O)C1CCC1: -37.6
- O=CC=CC1CCC1 + bromine (BrBr) = O=CC(Br)C(Br)C1CCC1: -98.2
- O=CC=CC1CCC1 + hydrogen ([H][H]) = O=CCCC1CCC1: -105.2
- O=CC=CC1CO1 + methanol (CO) = COC(O)C=CC1CO1: -32.6
- O=CC=CC1CO1 + hydrogen bromide (Br) = O=CCC(Br)C1CO1: -56.4
- O=CC=CC1CO1 + hydrogen chloride (Cl) = O=CCC(Cl)C1CO1: -47.3
- O=CC=CC1CO1 + hydrogen ([H][H]) = O=CCCC1CO1: -112.3
- O=CC=CC1CO1 + 1,3-butadiene (C=CC=C) = O=CC1CC=CCC1C1CO1: -153.8
- O=CC=CC1CO1 + hydrogen chloride (Cl) = O=CC(Cl)CC1CO1: -43.7
- O=CC=CC1CO1 + methane (C) = acrolein (C=CC=O) + methyloxirane (CC1CO1): 21.2
- O=CC=CC1CO1 + methane (C) = formaldehyde (C=O) + CC=CC1CO1: 53.4
- O=CC=CCC(=O)O + hydrogen bromide (Br) = O=CCC(Br)CC(=O)O: -58.7
- O=CC=CCC(=O)O + hydrogen chloride (Cl) = O=CCC(Cl)CC(=O)O: -50.9
- O=CC=CCC(=O)O + hydrogen ([H][H]) = O=C(O)CC=CCO: -59.7
- O=CC=CCC(=O)O + hydrogen bromide (Br) = O=CC(Br)CCC(=O)O: -61.2
- O=CC=CCC(=O)O + hydrogen ([H][H]) = O=CCCCC(=O)O: -117.1
- O=CC=CCC(=O)O + water (O) = O=CC(O)CCC(=O)O: -43.4
- O=CC=CCC(=O)O + water (O) = O=C(O)CC=CC(O)O: -17.1
- O=CC=CCC(=O)O + methane (C) = C=CCC(=O)O + acetaldehyde (CC=O): 27.7
- O=CC=CCCO + methane (C) = CCC=CC=O + methanol (CO): 22.9
- O=CC=CCCO + chlorine (ClCl) = O=CC=CC(Cl)CO + hydrogen chloride (Cl): -120.3
- O=CC=CCCO + chlorine (ClCl) = O=CC=CCC(O)Cl + hydrogen chloride (Cl): -141.4
- O=CC=CCCO + methylamine (CN) = CN=CC=CCCO + water (O): -19.7
- O=CC=CCCO + hydrogen ([H][H]) = O=CCCCCO: -106.0
- O=CC=CCCO + bromine (BrBr) = O=CC(Br)C(Br)CCO: -93.9
- O=CC=CCCO + 1,3-butadiene (C=CC=C) = O=CC1CC=CCC1CCO: -148.9
- O=CC=CCCO + hydrogen chloride (Cl) = O=CCC(Cl)CCO: -50.5
- O=CC=CCc1ccccc1 + hydrogen chloride (Cl) = O=CCC(Cl)Cc1ccccc1: -51.5
- O=CC=CCc1ccccc1 + methane (C) = acrolein (C=CC=O) + ethylbenzene (CCc1ccccc1): 25.7
- O=CC=CCc1ccccc1 + hydrogen ([H][H]) = O=CCCCc1ccccc1: -109.4
- O=CC=CCc1ccccc1 + hydrogen peroxide (OO) = O=C(O)C=CCc1ccccc1 + water (O): -363.9
- O=CC=CCc1ccccc1 + water (O) = OC(O)C=CCc1ccccc1: -11.8
- O=CC=CCc1ccccc1 + hydrogen bromide (Br) = O=CC(Br)CCc1ccccc1: -56.4
- O=CC=CCc1ccccc1 + nitric acid (O[N+](=O)[O-]) = O=CC=CCc1ccccc1[N+](=O)[O-] + water (O): -115.0
- O=CC=CCc1ccccc1 + chlorine (ClCl) = O=CC=CCc1ccc(Cl)cc1 + hydrogen chloride (Cl): -121.9
- O=CC=CCl + methane (C) = formaldehyde (C=O) + CC=CCl: 44.2
- O=CC=CCl + hydrogen ([H][H]) = O=CCCCl: -117.6
- O=CC=CCl + water (O) = O=CCC(O)Cl: -53.5
- O=CC=CCl + hydrogen ([H][H]) = OCC=CCl: -62.3
- O=CC=CCl + hydrogen peroxide (OO) = O=C(O)C=CCl + water (O): -364.2
- O=CC=CCl + methylamine (CN) = CN=CC=CCl + water (O): -26.2
- O=CC=CCl + hydrogen chloride (Cl) = O=CCC(Cl)Cl: -40.8
- O=CC=CCl + methanol (CO) = COC(O)C=CCl: -37.6